**Bond lengths and angles (computed, gas phase, atoms numbered as in the SMILES, hydrogens last)**

Nc1cccc(CCc2ccccc2)c1

bond	length (Å)
N1-C2	1.398
C2:C3	1.395
C3:C4	1.389
C4:C5	1.390
C5:C6	1.395
C6-C7	1.503
C7-C8	1.541
C8-C9	1.503
C9:C10	1.395
C10:C11	1.391
C11:C12	1.391
C12:C13	1.391
C13:C14	1.390
C6:C15	1.391
C15:C2	1.396
C14:C9	1.395

angle	value (degrees)
N1-C2-C3	120.7
N1-C2-C15	120.2
C3-C2-C15	119.1
C2-C3-C4	119.9
C3-C4-C5	120.7
C4-C5-C6	119.9
C5-C6-C7	120.4
C5-C6-C15	119.2
C7-C6-C15	120.3
C6-C7-C8	112.2
C7-C8-C9	112.3
C8-C9-C10	121.0
C8-C9-C14	120.4
C10-C9-C14	118.5

Nc1cccc(C[N+](=O)[O-])c1

bond	length (Å)
N1-C2	1.394
C2:C3	1.397
C3:C4	1.387
C4:C5	1.390
C5:C6	1.392
C6-C7	1.500
C7-N8	1.503
N8=O9	1.221
N8-O10	1.220
C6:C11	1.391
C11:C2	1.395

angle	value (degrees)
N1-C2-C3	120.6
N1-C2-C11	120.5
C3-C2-C11	118.8
C2-C3-C4	120.4
C3-C4-C5	120.7
C4-C5-C6	119.1
C5-C6-C7	120.1
C5-C6-C11	120.5
C7-C6-C11	119.5
C6-C7-N8	109.2
C7-N8-O9	117.1
C7-N8-O10	117.3
O9-N8-O10	125.6
C6-C11-C2	120.5

O=C(O)CCc1cccc(-c2ccccc2)c1

bond	length (Å)
O1=C2	1.204
C2-O3	1.348
C2-C4	1.504
C4-C5	1.526
C5-C6	1.506
C6:C7	1.395
C7:C8	1.389
C8:C9	1.389
C9:C10	1.396
C10-C11	1.479
C11:C12	1.398
C12:C13	1.389
C13:C14	1.391
C14:C15	1.390
C15:C16	1.389
C10:C17	1.397
C17:C6	1.392
C16:C11	1.397

angle	value (degrees)
O1-C2-O3	122.4
O1-C2-C4	125.9
O3-C2-C4	111.6
C2-C4-C5	112.7
C4-C5-C6	112.1
C5-C6-C7	120.4
C5-C6-C17	120.7
C7-C6-C17	118.9
C6-C7-C8	120.3
C7-C8-C9	120.3
C8-C9-C10	120.4
C9-C10-C11	121.0
C9-C10-C17	118.7
C11-C10-C17	120.3

O=C(O)CCc1cccc(-c2cccs2)c1

bond	length (Å)
O1=C2	1.204
C2-O3	1.348
C2-C4	1.504
C4-C5	1.527
C5-C6	1.506
C6:C7	1.396
C7:C8	1.389
C8:C9	1.389
C9:C10	1.397
C10-C11	1.466
C11:C12	1.372
C12:C13	1.419
C13:C14	1.366
C14:S15	1.711
C10:C16	1.398
C16:C6	1.391
S15:C11	1.724

angle	value (degrees)
O1-C2-O3	122.5
O1-C2-C4	125.9
O3-C2-C4	111.7
C2-C4-C5	112.7
C4-C5-C6	112.1
C5-C6-C7	120.3
C5-C6-C16	120.8
C7-C6-C16	119.0
C6-C7-C8	120.4
C7-C8-C9	120.3
C8-C9-C10	120.2
C9-C10-C11	121.4
C9-C10-C16	118.9
C11-C10-C16	119.7

O=C(O)CCc1cccc(B(O)O)c1

bond	length (Å)
O1=C2	1.204
C2-O3	1.348
C2-C4	1.504
C4-C5	1.526
C5-C6	1.506
C6:C7	1.395
C7:C8	1.391
C8:C9	1.389
C9:C10	1.399
C10-B11	1.563
B11-O12	1.362
B11-O13	1.367
C10:C14	1.399
C14:C6	1.394

angle	value (degrees)
O1-C2-O3	122.5
O1-C2-C4	125.8
O3-C2-C4	111.8
C2-C4-C5	112.5
C4-C5-C6	112.4
C5-C6-C7	121.3
C5-C6-C14	120.0
C7-C6-C14	118.7
C6-C7-C8	120.4
C7-C8-C9	120.0
C8-C9-C10	121.0
C9-C10-B11	122.5
C9-C10-C14	117.8
B11-C10-C14	119.7

O=C(O)CCc1cccc(C(=O)O)c1

bond	length (Å)
O1=C2	1.204
C2-O3	1.347
C2-C4	1.504
C4-C5	1.527
C5-C6	1.506
C6:C7	1.396
C7:C8	1.391
C8:C9	1.389
C9:C10	1.394
C10-C11	1.482
C11=O12	1.206
C11-O13	1.350
C10:C14	1.393
C14:C6	1.392

angle	value (degrees)
O1-C2-O3	122.5
O1-C2-C4	125.6
O3-C2-C4	111.8
C2-C4-C5	112.4
C4-C5-C6	112.2
C5-C6-C7	121.2
C5-C6-C14	120.2
C7-C6-C14	118.6
C6-C7-C8	120.8
C7-C8-C9	120.4
C8-C9-C10	119.2
C9-C10-C11	122.0
C9-C10-C14	120.3
C11-C10-C14	117.8